**Bond dissociation enthalpy by substituent, computed (isolated molecules, 298.15 K, ±0.5 kcal/mol)**

substituent: molecule; product; bond dissociation enthalpy (kcal/mol)
- 4-cyanophenyl: C=C(C)C(Cc1ccc(C#N)cc1)N=O; C=C(C)[CH]N=O + [CH2]c1ccc(C#N)cc1; 41.9
- dimethylphosphino: C=C(C)C(CP(C)C)N=O; C=C(C)[CH]N=O + [CH2]P(C)C; 50.4
- fluoromethyl: C=C(C)C(CCF)N=O; C=C(C)[CH]N=O + [CH2]CF; 55.4
- H: C=C(C)C(C)N=O; C=C(C)[CH]N=O + [CH3]; 55.4
- methoxymethyl: C=C(C)C(CCOC)N=O; C=C(C)[CH]N=O + [CH2]COC; 56.1